Computed vibrations (isolated molecules, harmonic):

O=C(c1ncccn1)[C@H]1CCCCc2[nH]ccc21, C14H15N3O

Harmonic vibrations (cm^-1): 30, 40, 51, 84, 115, 150, 173, 192, 222, 254, 291, 336, 365, 386, 399, 409, 445, 473, 485, 526, 588, 635, 641, 658, 698, 709, 727, 750, 808, 817, 829, 851, 859, 867, 905, 924, 962, 979, 1002, 1009, 1011, 1049, 1054, 1073, 1093, 1108, 1117, 1118, 1126, 1164, 1182, 1208, 1210, 1252, 1266, 1285, 1296, 1306, 1319, 1337, 1352, 1379, 1387, 1394, 1400, 1442, 1454, 1469, 1482, 1484, 1489, 1495, 1508, 1519, 1608, 1617, 1630, 1774, 3009, 3012, 3017, 3024, 3041, 3063, 3065, 3073, 3089, 3177, 3181, 3219, 3236, 3274, 3682
Zero-point energy: 7.393 eV
Entropy at 298.15 K (vibrations below 60 cm^-1 counted as 60): 509.8 J/(mol K)
Rotational constants (GHz): 0.747, 0.302, 0.263

CC(C)[C@H](O)C(=O)OC[N+](=O)[O-], C6H11NO5

Harmonic vibrations (cm^-1): 28, 48, 70, 82, 104, 161, 213, 232, 241, 278, 309, 321, 337, 373, 385, 406, 554, 571, 623, 657, 728, 767, 850, 909, 921, 939, 978, 984, 1059, 1111, 1124, 1146, 1177, 1214, 1218, 1296, 1307, 1316, 1358, 1378, 1386, 1409, 1412, 1427, 1452, 1477, 1495, 1504, 1515, 1521, 1642, 1815, 3038, 3043, 3045, 3051, 3113, 3120, 3125, 3126, 3127, 3206, 3777
Zero-point energy: 4.997 eV
Entropy at 298.15 K (vibrations below 60 cm^-1 counted as 60): 472.9 J/(mol K)
Rotational constants (GHz): 1.795, 0.549, 0.495

N#CCC(=O)c1ccc(C#N)cc1, C10H6N2O

Harmonic vibrations (cm^-1): 35, 60, 77, 118, 133, 209, 220, 309, 357, 387, 406, 415, 479, 532, 548, 563, 626, 651, 699, 752, 807, 848, 866, 942, 966, 982, 1006, 1035, 1057, 1132, 1196, 1207, 1223, 1302, 1306, 1320, 1342, 1436, 1464, 1544, 1610, 1658, 1756, 2283, 2300, 3067, 3140, 3206, 3209, 3220, 3222
Zero-point energy: 3.671 eV
Entropy at 298.15 K (vibrations below 60 cm^-1 counted as 60): 444.0 J/(mol K)
Rotational constants (GHz): 1.756, 0.446, 0.374

O=CC[C@H](S)CCC(=O)O, C6H10O3S

Harmonic vibrations (cm^-1): 36, 45, 93, 107, 144, 170, 205, 282, 305, 327, 373, 383, 507, 531, 617, 633, 662, 711, 769, 814, 859, 885, 912, 998, 1014, 1053, 1092, 1132, 1171, 1215, 1234, 1271, 1305, 1319, 1344, 1389, 1407, 1425, 1429, 1443, 1466, 1488, 1779, 1808, 2708, 2927, 3015, 3046, 3060, 3062, 3074, 3102, 3118, 3771
Zero-point energy: 4.280 eV
Entropy at 298.15 K (vibrations below 60 cm^-1 counted as 60): 441.2 J/(mol K)
Rotational constants (GHz): 2.039, 0.590, 0.540

N#C[C@H]1C=CCC[C@H]1C1CCC1, C11H15N

Harmonic vibrations (cm^-1): 58, 84, 102, 121, 152, 181, 226, 302, 352, 380, 394, 454, 476, 553, 625, 660, 707, 739, 792, 801, 837, 892, 911, 930, 939, 961, 974, 988, 1000, 1006, 1054, 1060, 1073, 1123, 1132, 1169, 1189, 1204, 1224, 1244, 1259, 1266, 1269, 1277, 1293, 1301, 1314, 1321, 1354, 1379, 1392, 1418, 1424, 1482, 1483, 1491, 1500, 1518, 1705, 2284, 3002, 3019, 3030, 3041, 3045, 3046, 3055, 3069, 3071, 3084, 3113, 3116, 3133, 3162, 3186
Zero-point energy: 6.445 eV
Entropy at 298.15 K (vibrations below 60 cm^-1 counted as 60): 435.0 J/(mol K)
Rotational constants (GHz): 1.456, 0.703, 0.557

N#C[C@H](S)CC=O, C4H5NOS

Harmonic vibrations (cm^-1): 85, 143, 163, 170, 256, 285, 321, 474, 525, 632, 705, 784, 883, 916, 1034, 1050, 1093, 1198, 1262, 1298, 1391, 1416, 1446, 1778, 2295, 2712, 2961, 3032, 3086, 3101
Zero-point energy: 2.263 eV
Entropy at 298.15 K (vibrations below 60 cm^-1 counted as 60): 365.7 J/(mol K)
Rotational constants (GHz): 3.368, 1.551, 1.151